Reaction thermochemistry (calculated, isolated molecules, 298.15 K, ±3 kJ/mol):

| reaction | heat of reaction (kJ/mol) |
| --- | --- |
| CC(C)C1CCN=N1 + ClCl ⇌ CC(C)C1(Cl)CCN=N1 + Cl | -130 |
| COC(=O)C1CCN=N1 + ClCl ⇌ COC(=O)C1CC(Cl)N=N1 + Cl | -117 |
| COC1CCN=N1 + ClCl ⇌ ClCOC1CCN=N1 + Cl | -133 |